## Heats of reaction (computed, isolated molecules, 298.15 K, ±4 kJ/mol)

reaction,type,heat of reaction (kJ/mol)
O=C1NC(c2ccco2)C1[SiH3] + nitric acid (O[N+](=O)[O-]) → O=C1NC(c2cc([N+](=O)[O-])co2)C1[SiH3] + water (O),nitration of the aromatic ring with nitric acid,-110.4
O=C1NC(c2cccs2)C1OC(F)(F)F + chlorine (ClCl) → O=C1NC(c2ccc(Cl)s2)C1OC(F)(F)F + hydrogen chloride (Cl),chlorination of the aromatic ring,-104.4